Conformers (computed, gas phase, atoms numbered as in the SMILES, hydrogens last, from a machine-learned potential, ±0.004 eV)

N[C@H](O)CCCO

conformer: shape, relative energy (eV)
1: H8-N1-C2-O3 -57°; N1-C2-O3-H11 -60°; N1-C2-C4-C5 51°; C2-C4-C5-C6 68°; C4-C5-C6-O7 -74°; hydrogen bond O3-H···O7 1.90 Å, 0.000
2: H8-N1-C2-O3 172°; N1-C2-O3-H11 -45°; N1-C2-C4-C5 -169°; C2-C4-C5-C6 -66°; C4-C5-C6-O7 77°; hydrogen bond O7-H···O3 1.87 Å, 0.024
3: H8-N1-C2-O3 -67°; N1-C2-O3-H11 59°; N1-C2-C4-C5 51°; C2-C4-C5-C6 57°; C4-C5-C6-O7 50°; hydrogen bond O7-H···O3 2.05 Å, 0.037
4: H8-N1-C2-O3 -53°; N1-C2-O3-H11 176°; N1-C2-C4-C5 -52°; C2-C4-C5-C6 -49°; C4-C5-C6-O7 78°; hydrogen bond O7-H···N1 2.00 Å, 0.044
5: H8-N1-C2-O3 -165°; N1-C2-O3-H11 42°; N1-C2-C4-C5 -55°; C2-C4-C5-C6 -59°; C4-C5-C6-O7 76°, 0.085

N[C@H](O)CF

1: H6-N1-C2-O3 51°; N1-C2-O3-H9 -170°; N1-C2-C4-F5 175°, 0.000
2: H6-N1-C2-O3 -50°; N1-C2-O3-H9 -70°; N1-C2-C4-F5 65°, 0.013
3: H6-N1-C2-O3 163°; N1-C2-O3-H9 -35°; N1-C2-C4-F5 -62°, 0.046
4: H6-N1-C2-O3 57°; N1-C2-O3-H9 55°; N1-C2-C4-F5 54°, 0.103
5: H6-N1-C2-O3 67°; N1-C2-O3-H9 -52°; N1-C2-C4-F5 -62°, 0.152

N[C@H](O)COC(F)(F)F

1: H10-N1-C2-O3 50°; N1-C2-O3-H13 -173°; N1-C2-C4-O5 178°; C2-C4-O5-C6 -179°; C4-O5-C6-F7 180°, 0.000
2: H10-N1-C2-O3 68°; N1-C2-O3-H13 -68°; N1-C2-C4-O5 65°; C2-C4-O5-C6 -178°; C4-O5-C6-F7 62°, 0.007
3: H10-N1-C2-O3 -69°; N1-C2-O3-H13 -170°; N1-C2-C4-O5 173°; C2-C4-O5-C6 104°; C4-O5-C6-F7 -176°, 0.028
4: H10-N1-C2-O3 -168°; N1-C2-O3-H13 43°; N1-C2-C4-O5 -62°; C2-C4-O5-C6 -180°; C4-O5-C6-F7 -60°, 0.043
5: H10-N1-C2-O3 -160°; N1-C2-O3-H13 34°; N1-C2-C4-O5 49°; C2-C4-O5-C6 176°; C4-O5-C6-F7 -62°, 0.089

N[C@H](O)CS

1: H6-N1-C2-O3 60°; N1-C2-O3-H9 -71°; N1-C2-C4-S5 66°; C2-C4-S5-H12 -78°, 0.000
2: H6-N1-C2-O3 55°; N1-C2-O3-H9 -170°; N1-C2-C4-S5 177°; C2-C4-S5-H12 69°, 0.012
3: H6-N1-C2-O3 67°; N1-C2-O3-H9 -59°; N1-C2-C4-S5 66°; C2-C4-S5-H12 81°, 0.015
4: H6-N1-C2-O3 82°; N1-C2-O3-H9 35°; N1-C2-C4-S5 54°; C2-C4-S5-H12 60°, 0.023
5: H6-N1-C2-O3 57°; N1-C2-O3-H9 175°; N1-C2-C4-S5 179°; C2-C4-S5-H12 -82°, 0.038

N[C@H](O)Cc1ccc(C(F)(F)F)cc1

1: H15-N1-C2-O3 -53°; N1-C2-O3-H18 -64°; N1-C2-C4-C5 63°; C2-C4-C5-C6 -90°; C7-C8-C9-F10 -88°, 0.000
2: H15-N1-C2-O3 58°; N1-C2-O3-H18 180°; N1-C2-C4-C5 -180°; C2-C4-C5-C6 -97°; C7-C8-C9-F10 -127°, 0.012
3: H15-N1-C2-O3 54°; N1-C2-O3-H18 55°; N1-C2-C4-C5 55°; C2-C4-C5-C6 -97°; C7-C8-C9-F10 149°, 0.022
4: H15-N1-C2-O3 -68°; N1-C2-O3-H18 -43°; N1-C2-C4-C5 -65°; C2-C4-C5-C6 -78°; C7-C8-C9-F10 -88°, 0.031
5: H15-N1-C2-O3 74°; N1-C2-O3-H18 41°; N1-C2-C4-C5 -64°; C2-C4-C5-C6 -76°; C7-C8-C9-F10 151°, 0.041

N[C@H](O)Cc1ccc(Cl)cc1

1: H12-N1-C2-O3 59°; N1-C2-O3-H15 -178°; N1-C2-C4-C5 -179°; C2-C4-C5-C6 -95°, 0.000
2: H12-N1-C2-O3 55°; N1-C2-O3-H15 56°; N1-C2-C4-C5 55°; C2-C4-C5-C6 -97°, 0.020
3: H12-N1-C2-O3 -68°; N1-C2-O3-H15 -44°; N1-C2-C4-C5 -65°; C2-C4-C5-C6 -78°, 0.021
4: H12-N1-C2-O3 -159°; N1-C2-O3-H15 36°; N1-C2-C4-C5 52°; C2-C4-C5-C6 -101°, 0.028
5: H12-N1-C2-O3 -71°; N1-C2-O3-H15 58°; N1-C2-C4-C5 -73°; C2-C4-C5-C6 79°, 0.066